# Electron affinities of radicals, calculated (isolated molecules, 298.15 K, ±2 kJ/mol)

{"radical": "[CH2]C(=O)Nc1c[nH]c(S)n1", "anion": "[CH2-]C(=O)Nc1c[nH]c(S)n1", "electron_affinity_kj_per_mol": 173}
{"radical": "[CH2]C(=O)Nc1c[nH]c(S(C)(=O)=O)n1", "anion": "[CH2-]C(=O)Nc1c[nH]c(S(C)(=O)=O)n1", "electron_affinity_kj_per_mol": 201}
{"radical": "CC(=O)Nc1c[nH]c([S])n1", "anion": "CC(=O)Nc1c[nH]c([S-])n1", "electron_affinity_kj_per_mol": 236}
{"radical": "CC(=O)[N]c1c[nH]c(S)n1", "anion": "CC(=O)[N-]c1c[nH]c(S)n1", "electron_affinity_kj_per_mol": 241}
{"radical": "CC(=O)NC1=C[N]C(S)=N1", "anion": "CC(=O)Nc1c[n-]c(S)n1", "electron_affinity_kj_per_mol": 246}
{"radical": "[CH2]S(=O)(=O)c1nc(NC(C)=O)c[nH]1", "anion": "[CH2-]S(=O)(=O)c1nc(NC(C)=O)c[nH]1", "electron_affinity_kj_per_mol": 258}
{"radical": "[CH2]C(=O)Nc1nc(C(=O)O)c[nH]1", "anion": "[CH2-]C(=O)Nc1nc(C(=O)O)c[nH]1", "electron_affinity_kj_per_mol": 265}
{"radical": "CC(=O)[N]c1c[nH]c(S(C)(=O)=O)n1", "anion": "CC(=O)[N-]c1c[nH]c(S(C)(=O)=O)n1", "electron_affinity_kj_per_mol": 287}
{"radical": "CC(=O)Nc1nc(C([O])=O)c[nH]1", "anion": "CC(=O)Nc1nc(C(=O)[O-])c[nH]1", "electron_affinity_kj_per_mol": 324}
{"radical": "CC(=O)NC1=C[N]C(S(C)(=O)=O)=N1", "anion": "CC(=O)Nc1c[n-]c(S(C)(=O)=O)n1", "electron_affinity_kj_per_mol": 326}
{"radical": "CC(=O)[N]c1nc(C(=O)O)c[nH]1", "anion": "CC(=O)[N-]c1nc(C(=O)O)c[nH]1", "electron_affinity_kj_per_mol": 334}
{"radical": "CC(=O)NC1=NC(C(=O)O)=C[N]1", "anion": "CC(=O)Nc1nc(C(=O)O)c[n-]1", "electron_affinity_kj_per_mol": 337}